Conformers, computed (isolated molecules, atoms numbered as in the SMILES, hydrogens last, machine-learned potential, ±0.004 eV):

**c1ccc(O[C@@H](c2ccccc2)[C@@H]2CO2)cc1**

conformer: shape, ΔE (eV)
1: C3-C4-O5-C6 -6°; C4-O5-C6-C7 76°; O5-C6-C7-C8 20°; O5-C6-C13-C14 -104°, 0.000
2: C3-C4-O5-C6 177°; C4-O5-C6-C7 73°; O5-C6-C7-C8 29°; O5-C6-C13-C14 150°, 0.011
3: C3-C4-O5-C6 1°; C4-O5-C6-C7 72°; O5-C6-C7-C8 34°; O5-C6-C13-C14 151°, 0.012
4: C3-C4-O5-C6 179°; C4-O5-C6-C7 71°; O5-C6-C7-C8 -145°; O5-C6-C13-C14 19°, 0.044
5: C3-C4-O5-C6 24°; C4-O5-C6-C7 146°; O5-C6-C7-C8 42°; O5-C6-C13-C14 160°, 0.070

**C=C/C=C(/C=O)c1ccc(C(F)(F)F)cc1**

1: C1-C2-C3-C4 178°; C3-C4-C5-O6 -177°; C3-C4-C7-C8 130°; C9-C10-C11-F12 20°, 0.000
2: C1-C2-C3-C4 -180°; C3-C4-C5-O6 0°; C3-C4-C7-C8 91°; C9-C10-C11-F12 152°, 0.124
3: C1-C2-C3-C4 -30°; C3-C4-C5-O6 -175°; C3-C4-C7-C8 125°; C9-C10-C11-F12 36°, 0.170
4: C1-C2-C3-C4 32°; C3-C4-C5-O6 1°; C3-C4-C7-C8 58°; C9-C10-C11-F12 35°, 0.253

**C=C/C=C(\C=O)c1ccc(C(F)(F)F)cc1**

1: C1-C2-C3-C4 -179°; C3-C4-C5-O6 -180°; C3-C4-C7-C8 42°; C9-C10-C11-F12 95°, 0.000
2: C1-C2-C3-C4 179°; C3-C4-C5-O6 -12°; C3-C4-C7-C8 -41°; C9-C10-C11-F12 -44°, 0.023
3: C1-C2-C3-C4 -43°; C3-C4-C5-O6 166°; C3-C4-C7-C8 44°; C9-C10-C11-F12 -72°, 0.136
4: C1-C2-C3-C4 -38°; C3-C4-C5-O6 37°; C3-C4-C7-C8 -144°; C9-C10-C11-F12 168°, 0.263

**C=CNC(=O)C1(OC)CCCC1**

1: C1-C2-N3-C4 -179°; C2-N3-C4-O5 0°; N3-C4-C6-O7 22°; C4-C6-O7-C8 77°, 0.000
2: C1-C2-N3-C4 178°; C2-N3-C4-O5 0°; N3-C4-C6-O7 30°; C4-C6-O7-C8 70°, 0.009
3: C1-C2-N3-C4 178°; C2-N3-C4-O5 0°; N3-C4-C6-O7 32°; C4-C6-O7-C8 71°, 0.025
4: C1-C2-N3-C4 180°; C2-N3-C4-O5 1°; N3-C4-C6-O7 2°; C4-C6-O7-C8 -172°, 0.032
5: C1-C2-N3-C4 -1°; C2-N3-C4-O5 -1°; N3-C4-C6-O7 31°; C4-C6-O7-C8 71°, 0.087

**CSN1CCN(C(=O)O)CC1**

1: C1-S2-N3-C4 -66°; C5-N6-C7-O8 5°; N6-C7-O9-H19 -179°, 0.000
2: C1-S2-N3-C4 -66°; C5-N6-C7-O8 177°; N6-C7-O9-H19 -179°, 0.000
3: C1-S2-N3-C4 115°; C5-N6-C7-O8 -3°; N6-C7-O9-H19 180°, 0.051
4: C1-S2-N3-C4 -116°; C5-N6-C7-O8 6°; N6-C7-O9-H19 -179°, 0.084
5: C1-S2-N3-C4 -117°; C5-N6-C7-O8 5°; N6-C7-O9-H19 -179°, 0.288

**COC(=O)C[C@@H]1CCN(C#CF)C1**

1: C1-O2-C3-O4 0°; O2-C3-C5-C6 -178°; C3-C5-C6-C7 -177°, 0.000
2: C1-O2-C3-O4 -1°; O2-C3-C5-C6 172°; C3-C5-C6-C7 -68°, 0.005
3: C1-O2-C3-O4 0°; O2-C3-C5-C6 -176°; C3-C5-C6-C7 -175°, 0.007
4: C1-O2-C3-O4 -1°; O2-C3-C5-C6 172°; C3-C5-C6-C7 -70°, 0.012
5: C1-O2-C3-O4 0°; O2-C3-C5-C6 -177°; C3-C5-C6-C7 -175°, 0.020